## Bond strengths, calculated (isolated molecules, 298.15 K, some bonds left out, from a machine-learned potential, ±0.02 eV)

### CN(C)c1cc(-c2ccccc2)[nH]n1

bond  radicals formed                       bond dissociation enthalpy (eV)
C-N   [CH3] + C[N]c1cc(-c2ccccc2)[nH]n1     3.087
N-H   CN(C)C1=N[N]C(c2ccccc2)=C1 + [H]      3.758
C-H   [CH2]N(C)c1cc(-c2ccccc2)[nH]n1 + [H]  3.959
C-N   C[N]C + [c]1cc(-c2ccccc2)[nH]n1       4.406
C-H   CN(C)c1cc(-c2[c]cccc2)[nH]n1 + [H]    4.849
C-H   CN(C)c1cc(-c2c[c]ccc2)[nH]n1 + [H]    4.887
C-H   CN(C)c1cc(-c2cc[c]cc2)[nH]n1 + [H]    4.899
C-H   CN(C)c1[c]c(-c2ccccc2)[nH]n1 + [H]    5.189
C-C   CN(C)c1c[c][nH]n1 + [c]1ccccc1        5.431

### BCOC(C)=O

bond  radicals formed       bond dissociation enthalpy (eV)
C-O   B[CH2] + CC([O])=O    3.398
C-H   B[CH]OC(C)=O + [H]    3.602
C-C   BCO[C]=O + [CH3]      4.084
C-H   BCOC([CH2])=O + [H]   4.269
C-B   [BH2] + [CH2]OC(C)=O  4.389
B-H   [BH]COC(C)=O + [H]    4.560

### C=CCCOC(=O)OCN

bond  radicals formed            bond dissociation enthalpy (eV)
C-C   [CH2]C=C + [CH2]OC(=O)OCN  3.200
C-H   C=C[CH]COC(=O)OCN + [H]    3.760
C-O   C=CCCOC([O])=O + [CH2]N    3.797
C-O   [CH2]CC=C + NCOC([O])=O    3.904
C-N   [CH2]OC(=O)OCCC=C + [NH2]  3.959
C-H   C=CCCOC(=O)O[CH]N + [H]    4.234
C-H   C=CC[CH]OC(=O)OCN + [H]    4.275
C-C   [CH]=C + [CH2]COC(=O)OCN   4.394
C-O   C=CCC[O] + NCO[C]=O        4.398
C-O   C=CCCO[C]=O + NC[O]        4.423
N-H   C=CCCOC(=O)OC[NH] + [H]    4.492
C-H   C=[C]CCOC(=O)OCN + [H]     4.690
C-H   [CH]=CCCOC(=O)OCN + [H]    4.825